# Bond strengths of COC(=O)C=Cc1cccs1, computed (isolated molecules, 298.15 K, ±0.5 kcal/mol)

bond: radicals formed | bond dissociation enthalpy (kcal/mol)
C-O: [CH3] + [O]C(=O)C=Cc1cccs1 | 87.9
C-O: C[O] + O=[C]C=Cc1cccs1 | 99.6
C-C: CO[C]=O + [CH]=Cc1cccs1 | 107.6
C-C: [CH]=CC(=O)OC + [c]1cccs1 | 125.2
C-H: [CH2]OC(=O)C=Cc1cccs1 + [H] | 98.9
C-H: COC(=O)[C]=Cc1cccs1 + [H] | 113.2
C-H: COC(=O)C=[C]c1cccs1 + [H] | 105.0
C-H: COC(=O)C=Cc1[c]ccs1 + [H] | 116.0
C-H: COC(=O)C=Cc1c[c]cs1 + [H] | 115.8
C-H: COC(=O)C=Cc1cc[c]s1 + [H] | 117.6